Computed positions (Å) and forces (eV/Å, ±0.009), a distorted molecule. Atoms in the order of the SMILES, hydrogens last

CO[C@@H]1CCC[C@@H]1OS(=O)(=O)O

Energy above the relaxed shape: 3.721 eV

C1: at (0.131, -1.249, -2.359); force (-5.125, -0.725, 3.359)
O2: at (0.058, 0.087, -1.700); force (0.560, -1.721, 0.950)
C3: at (-0.805, 0.021, -0.508); force (6.586, 3.695, 0.707)
C4: at (-1.084, 1.448, -0.057); force (6.135, -2.739, 2.712)
C5: at (-1.455, 1.266, 1.353); force (-3.161, 0.634, 2.107)
C6: at (-1.178, -0.156, 1.835); force (1.894, 2.616, -3.784)
C7: at (-0.256, -0.583, 0.766); force (4.052, -2.195, 0.043)
O8: at (1.154, 0.188, 1.129); force (-1.791, -2.170, 0.236)
S9: at (2.555, -0.360, 0.490); force (-5.632, -4.897, 0.048)
O10: at (3.575, -0.007, 1.343); force (2.157, 0.003, 1.863)
O11: at (2.282, -1.730, -0.024); force (1.165, 2.616, 1.629)
O12: at (2.545, 0.567, -0.617); force (-1.379, 3.245, -6.137)
H13: at (-1.016, -1.403, -2.727); force (2.650, -0.061, 0.768)
H14: at (0.688, -1.144, -3.195); force (2.138, 0.189, -2.315)
H15: at (0.412, -2.127, -1.630); force (-0.207, 2.016, -1.495)
H16: at (-1.588, -0.481, -0.751); force (-5.326, -3.042, -1.661)
H17: at (-0.147, 2.088, -0.127); force (-0.777, -1.169, 0.070)
H18: at (-1.665, 1.834, -0.685); force (-5.438, 3.356, -4.508)
H19: at (-1.095, 2.084, 1.908); force (1.255, 0.416, 1.165)
H20: at (-2.508, 1.407, 1.577); force (-0.630, 0.156, -0.664)
H21: at (-0.737, -0.298, 2.708); force (2.055, -0.005, 3.975)
H22: at (-1.940, -0.813, 1.826); force (-3.265, -1.751, -0.301)
H23: at (-0.026, -1.713, 0.790); force (-0.054, 1.894, -0.325)
H24: at (1.595, 0.536, -1.187); force (2.138, -0.362, 1.557)